**Computed conformers (isolated molecules, atoms numbered as in the SMILES, hydrogens last, machine-learned potential, ±0.4 kJ/mol)**

CC(C)[C@H]1CC[C@H]1c1ccco1:

conformer: shape, energy above the lowest (kJ/mol)
- 1: C1-C2-C4-C5 62°; C6-C7-C8-C9 -141°, 0.0
- 2: C1-C2-C4-C5 -175°; C6-C7-C8-C9 20°, 3.9
- 3: C1-C2-C4-C5 -38°; C6-C7-C8-C9 -2°, 8.7
- 4: C1-C2-C4-C5 -177°; C6-C7-C8-C9 8°, 9.4
- 5: C1-C2-C4-C5 78°; C6-C7-C8-C9 -10°, 9.4

CC(C)[C@H]1CC[C@@H]1c1ccco1:

- 1: C1-C2-C4-C5 65°; C6-C7-C8-C9 126°, 0.0
- 2: C1-C2-C4-C5 -174°; C6-C7-C8-C9 -22°, 2.9
- 3: C1-C2-C4-C5 -171°; C6-C7-C8-C9 -103°, 3.4
- 4: C1-C2-C4-C5 180°; C6-C7-C8-C9 124°, 6.1

N#CCCC(=O)NCCO:

- 1: C2-C3-C4-C5 59°; C3-C4-C5-O6 65°; C4-C5-N7-C8 165°; C5-N7-C8-C9 -82°; N7-C8-C9-O10 -60°; hydrogen bond O10-H···N1 2.13 Å, 0.0
- 2: C2-C3-C4-C5 67°; C3-C4-C5-O6 61°; C4-C5-N7-C8 179°; C5-N7-C8-C9 -62°; N7-C8-C9-O10 88°; hydrogen bond O10-H···O6 1.88 Å, 10.1
- 3: C2-C3-C4-C5 -180°; C3-C4-C5-O6 0°; C4-C5-N7-C8 174°; C5-N7-C8-C9 67°; N7-C8-C9-O10 -85°; hydrogen bond O10-H···O6 1.88 Å, 10.6
- 4: C2-C3-C4-C5 -68°; C3-C4-C5-O6 -86°; C4-C5-N7-C8 -169°; C5-N7-C8-C9 -71°; N7-C8-C9-O10 85°; hydrogen bond O10-H···O6 1.87 Å, 10.8
- 5: C2-C3-C4-C5 -180°; C3-C4-C5-O6 -10°; C4-C5-N7-C8 -180°; C5-N7-C8-C9 -152°; N7-C8-C9-O10 -55°, 13.9

CN(C)[C@H]1CCO[C@@H]1[C@@H](O)C1CCC1:

- 1: C1-N2-C4-C5 75°; O7-C8-C9-O10 52°; C8-C9-O10-H28 -43°; C8-C9-C11-C12 -66°; hydrogen bond O10-H···O7 2.19 Å, 0.0
- 2: C1-N2-C4-C5 -65°; O7-C8-C9-O10 44°; C8-C9-O10-H28 -31°; C8-C9-C11-C12 -66°; hydrogen bond O10-H···O7 2.08 Å, 0.4
- 3: C1-N2-C4-C5 -47°; O7-C8-C9-O10 174°; C8-C9-O10-H28 43°; C8-C9-C11-C12 175°; hydrogen bond O10-H···N2 2.05 Å, 2.8
- 4: C1-N2-C4-C5 -45°; O7-C8-C9-O10 -51°; C8-C9-O10-H28 50°; C8-C9-C11-C12 -177°; hydrogen bond O10-H···O7 2.21 Å, 3.8
- 5: C1-N2-C4-C5 -58°; O7-C8-C9-O10 -56°; C8-C9-O10-H28 48°; C8-C9-C11-C12 -177°; hydrogen bond O10-H···O7 2.21 Å, 4.7

O=C(CF)c1cccc([N+](=O)[O-])c1:

- 1: O1-C2-C3-F4 -142°; O1-C2-C5-C6 14°; C8-C9-N10-O11 -178°, 0.0
- 2: O1-C2-C3-F4 144°; O1-C2-C5-C6 163°; C8-C9-N10-O11 -180°, 1.3
- 3: O1-C2-C3-F4 0°; O1-C2-C5-C6 180°; C8-C9-N10-O11 0°, 4.8

CN(C)[C@@H]1C=C[C@H]([N+](=O)[O-])C=C1:

- 1: C1-N2-C4-C5 56°; C6-C7-N8-O9 78°, 0.0
- 2: C1-N2-C4-C5 -178°; C6-C7-N8-O9 -60°, 20.9